**Cross cut from different solids and heated, 1.5 ps at each temperature, calculated**

| cut from | atoms | 300 K | 700 K | 1100 K | 1600 K | 2200 K |
| --- | --- | --- | --- | --- | --- | --- |
| copper chloride | Cu16Cl16 | loses its shape without heat | loses its shape without heat | loses its shape without heat | loses its shape without heat | loses its shape without heat |
| potassium bromide | K30Br30 | bends but holds | bends but holds | bends but holds | loses its order | loses its order |
| potassium bromide | K29Br29 | bends but holds | bends but holds | rearranges | loses its order | loses its order |
| gold | Au36 | loses its shape without heat | loses its shape without heat | loses its shape without heat | loses its shape without heat | loses its shape without heat |
| silicon | H58Si46 | holds its shape | holds its shape | bends but holds | holds its shape | holds its shape |
| silicon carbide | C4H16Si6 | holds its shape | holds its shape | holds its shape | holds its shape | holds its shape |
| silicon carbide | C11H34Si10 | holds its shape | holds its shape | holds its shape | holds its shape | holds its shape |
| silicon carbide | C17H46Si17 | holds its shape | holds its shape | holds its shape | bends but holds | bends but holds |
| lithium fluoride | Li20F20 | loses its shape without heat | loses its shape without heat | loses its shape without heat | loses its shape without heat | loses its shape without heat |
| diamond | C10H16 | holds its shape | holds its shape | holds its shape | holds its shape | holds its shape |
| zinc sulfide | Zn15S15 | bends but holds | bends but holds | bends but holds | bends but holds | rearranges |
| silver chloride | Ag24Cl24 | loses its shape without heat | loses its shape without heat | loses its shape without heat | loses its shape without heat | loses its shape without heat |
| germanium | Ge71H90 | holds its shape | holds its shape | holds its shape | holds its shape | loses a piece |
| zinc sulfide | Zn16S16 | loses its shape without heat | loses its shape without heat | loses its shape without heat | loses its shape without heat | loses its shape without heat |
| diamond | C62H90 | holds its shape | holds its shape | holds its shape | holds its shape | bends but holds |
| table salt | Na29Cl29 | loses its shape without heat | loses its shape without heat | loses its shape without heat | loses its shape without heat | loses its shape without heat |
| potassium bromide | K20Br20 | loses its shape without heat | loses its shape without heat | loses its shape without heat | loses its shape without heat | loses its shape without heat |
| silver | Ag44 | loses its shape without heat | loses its shape without heat | loses its shape without heat | loses its shape without heat | loses its shape without heat |
| gold | Au66 | loses its shape without heat | loses its shape without heat | loses its shape without heat | loses its shape without heat | loses its shape without heat |
| calcium oxide | Ca20O20 | loses its shape without heat | loses its shape without heat | loses its shape without heat | loses its shape without heat | loses its shape without heat |
| silicon carbide | C4H16Si6 | holds its shape | holds its shape | holds its shape | holds its shape | holds its shape |
| germanium | Ge10H16 | holds its shape | holds its shape | holds its shape | holds its shape | holds its shape |
| lithium fluoride | Li24F24 | loses its shape without heat | loses its shape without heat | loses its shape without heat | loses its shape without heat | loses its shape without heat |
| germanium | Ge62H90 | holds its shape | holds its shape | bends but holds | holds its shape | holds its shape |
| magnesium oxide | Mg18O18 | loses its shape without heat | loses its shape without heat | loses its shape without heat | loses its shape without heat | loses its shape without heat |
| diamond | C21H34 | holds its shape | holds its shape | holds its shape | holds its shape | holds its shape |
| table salt | Na24Cl24 | bends but holds | bends but holds | rearranges | loses its order | loses its order |
| germanium | Ge62H90 | holds its shape | holds its shape | holds its shape | bends but holds | bends but holds |
| potassium bromide | K23Br23 | loses its shape without heat | loses its shape without heat | loses its shape without heat | loses its shape without heat | loses its shape without heat |
| potassium bromide | K18Br18 | loses its shape without heat | loses its shape without heat | loses its shape without heat | loses its shape without heat | loses its shape without heat |
| magnesium oxide | Mg24O24 | loses its shape without heat | loses its shape without heat | loses its shape without heat | loses its shape without heat | loses its shape without heat |
| gold | Au58 | loses its shape without heat | loses its shape without heat | loses its shape without heat | loses its shape without heat | loses its shape without heat |
| diamond | C62H90 | holds its shape | holds its shape | holds its shape | holds its shape | holds its shape |
| germanium | Ge10H16 | holds its shape | holds its shape | holds its shape | holds its shape | holds its shape |
| gallium nitride | Ga14N14 | bends but holds | bends but holds | bends but holds | rearranges | rearranges |
| germanium | Ge10H16 | holds its shape | holds its shape | holds its shape | holds its shape | holds its shape |
| germanium | Ge32H44 | holds its shape | holds its shape | holds its shape | bends but holds | bends but holds |
| potassium bromide | K20Br20 | bends but holds | bends but holds | bends but holds | rearranges | loses its order |
| gold | Au54 | loses its shape without heat | loses its shape without heat | loses its shape without heat | loses its shape without heat | loses its shape without heat |
| germanium | Ge50H70 | holds its shape | holds its shape | holds its shape | holds its shape | bends but holds |
| silicon | H58Si45 | holds its shape | holds its shape | holds its shape | bends but holds | bends but holds |
| germanium | Ge21H34 | holds its shape | holds its shape | holds its shape | holds its shape | holds its shape |
| table salt | Na26Cl26 | bends but holds | bends but holds | rearranges | loses its order | loses its order |
| silicon | H34Si21 | holds its shape | holds its shape | holds its shape | holds its shape | holds its shape |
| lithium fluoride | Li15F15 | loses its shape without heat | loses its shape without heat | loses its shape without heat | loses its shape without heat | loses its shape without heat |
| potassium bromide | K30Br30 | loses its shape without heat | loses its shape without heat | loses its shape without heat | loses its shape without heat | loses its shape without heat |
| magnesium oxide | Mg35O35 | holds its shape | holds its shape | holds its shape | holds its shape | rearranges |
| gold | Au52 | loses its shape without heat | loses its shape without heat | loses its shape without heat | loses its shape without heat | loses its shape without heat |
| gold | Au40 | loses its shape without heat | loses its shape without heat | loses its shape without heat | loses its shape without heat | loses its shape without heat |
| magnesium oxide | Mg16O16 | loses its shape without heat | loses its shape without heat | loses its shape without heat | loses its shape without heat | loses its shape without heat |
| silicon carbide | C44H98Si40 | holds its shape | holds its shape | holds its shape | holds its shape | holds its shape |
| silicon carbide | C19H48Si20 | holds its shape | holds its shape | holds its shape | holds its shape | holds its shape |
| copper | Cu52 | loses its shape without heat | loses its shape without heat | loses its shape without heat | loses its shape without heat | loses its shape without heat |
| germanium | Ge74H92 | holds its shape | holds its shape | holds its shape | holds its shape | holds its shape |


**Cross cut from table salt, Na17Cl17, heated, 1.5 ps at each temperature**

temperature (K),bonds left from before heating,pieces,outcome
300,100%,1,bends but holds
700,86%,1,bends but holds
1100,72%,1,rearranges
1600,46%,1,loses its order
2200,32%,1,loses its order

Relaxed (Å):
Cl (-6.63, 1.76, -0.09); Na (-7.60, 4.03, 0.49); Na (-4.99, -0.20, 0.30); Cl (-5.65, 5.57, 0.13); Cl (-3.93, -2.52, 0.35); Na (-1.43, -1.31, 0.09); Cl (-2.75, 1.20, 0.10); Na (-4.40, 3.26, -0.55); Cl (-2.58, 4.44, -2.00); Na (-3.51, 6.71, -0.89); Na (-2.57, -4.64, 0.11); Cl (-0.23, -3.81, -0.07); Cl (0.32, -0.92, -6.87); Na (0.71, -0.23, -4.43); Cl (0.20, -0.34, -1.88); Na (1.71, -2.10, -0.35); Cl (0.64, -0.36, 1.64); Na (1.94, 0.86, 3.63); Cl (3.43, 1.68, 5.76); Na (-0.55, 1.41, -7.02); Cl (-0.27, 2.27, -4.65); Na (-1.03, 2.14, -2.11); Cl (0.69, 3.24, -0.33); Na (-0.67, 2.04, 1.62); Cl (-0.05, 2.65, 4.07); Na (1.74, 3.56, 5.60); Na (-0.28, 5.55, -1.07); Cl (-1.28, 7.78, -0.38); Cl (3.92, -0.88, -0.90); Na (2.29, 1.10, -0.17); Na (5.54, -0.16, 1.00); Cl (3.86, 1.72, 1.97); Cl (7.07, -0.24, 3.03); Na (5.44, 1.36, 4.11)


**Dumbbell cut from silicon carbide, C18H52Si19, heated, 1.5 ps at each temperature**

| temperature (K) | bonds left from before heating | pieces | outcome |
| --- | --- | --- | --- |
| 300 | 100% | 1 | holds its shape |
| 700 | 100% | 1 | holds its shape |
| 1100 | 100% | 1 | holds its shape |
| 1600 | 100% | 1 | holds its shape |
| 2200 | 100% | 1 | holds its shape |


**Octopus cut from zinc sulfide, Zn14S14**

Root-mean-square spreads of the atoms along three axes (Å): as cut 4.3 × 2.8 × 1.3, relaxed 3.9 × 2.0 × 1.5

Energy released: 24.0 eV, ±2%